## Heats of reaction (computed, gas phase, 298.15 K, from a machine-learned potential, ±0.6 kcal/mol)

reaction	ΔH (kcal/mol)	Gibbs energy of reaction (kcal/mol)
NC(=O)CC=CC(=O)Cc1ccccc1 + C (methane) = C=CCC(N)=O + CC(=O)Cc1ccccc1 ((2-oxopropyl)benzene)	8.0	3.6
NC(=O)CC=CC(=O)Cc1ccccc1 + NO (hydroxylamine) = NC(=O)CC=CC(Cc1ccccc1)=NO + O (water)	-12.5	-11.4
NCC(=O)C=CCBr + C (methane) = CBr (bromomethane) + CC=CC(=O)CN	2.0	0.6
NCC(=O)C=CCBr + ClCl (chlorine) = NCC(=O)C=CC(Cl)Br + Cl (hydrogen chloride)	-25.2	-24.5
NCC(=O)C=CCC(N)=O + Br (hydrogen bromide) = NCC(=O)C(Br)CCC(N)=O	-14.4	-4.4
NCC(=O)C=CCC(N)=O + [H][H] (hydrogen) = NCC(O)C=CCC(N)=O	-13.7	-4.8
NCC(=O)C=CCC1CC1 + CN (methylamine) = CN=C(C=CCC1CC1)CN + O (water)	0.1	1.3
NCC(=O)C=CCC1CC1 + [H][H] (hydrogen) = CCCCC=CC(=O)CN	-35.9	-28.4
NCC(=O)C=CCC=O + C=CC=C (1,3-butadiene) = NCC(=O)C1CC=CCC1CC=O	-39.7	-23.7
NCC(=O)C=CCC=O + O (water) = NCC(=O)C=CCC(O)O	-9.1	3.2
NCC(=O)C=CCCO + Cl (hydrogen chloride) = NCC(=O)C(Cl)CCCO	-10.1	0.9
NCC(=O)C=CCCO + BrBr (bromine) = NCC(=O)C(Br)C(Br)CCO	-22.9	-12.3